Tautomeric equilibria (calculated, gas phase, 298.15 K, machine-learned potential, ±0.5 kcal/mol)

tautomer A	tautomer B	ΔH (A to B) (kcal/mol)	ΔG (A to B) (kcal/mol)
CC(=O)c1ccc2ccc(O)nc2c1	C=C(O)c1ccc2ccc(O)nc2c1	12.6	13.0
CC(=O)c1ccc2ccc(O)nc2c1	C=C(O)c1ccc2ccc(=O)[nH]c2c1	9.2	9.4
CC(=O)c1ccc2ccc(O)nc2c1	CC(=O)c1ccc2ccc(=O)[nH]c2c1	-2.4	-2.6
CC(=O)c1ccc2ccc(O)nc2c1	CC(=O)c1ccc2c(c1)=NC(=O)CC=2	35.8	34.8
CC#CCC(=NO)OC(C)=O	C=C(O)OC(CC#CC)N=O	40.9	41.1
CC#CCC(=NO)OC(C)=O	C=C(O)OC(CC#CC)=NO	24.0	24.7
CC#CCC(=NO)OC(C)=O	CC#CCC(N=O)OC(C)=O	14.2	14.1
CC(=O)n1ccc(O)c1	C=C(O)n1ccc(O)c1	21.7	21.5
CC(=O)n1ccc(O)c1	CC(=O)N1C=CC(=O)C1	-3.5	-3.6
CC(=O)n1ccc(O)c1	C=C(O)N1C=CC(=O)C1	17.6	17.4
COCC(O)C(=O)CO	COCC(=O)C(O)CO	0.3	0.2
COCC(O)C(=O)CO	COCC(O)C(O)C=O	1.9	2.1
COCC(O)C(=O)CO	COC=C(O)C(O)CO	9.9	9.5
COCC(O)C(=O)CO	COCC(O)C(O)=CO	9.8	9.3
N#CC=NC(=O)Cc1ccc(N)cc1	N#CC=NC(O)=Cc1ccc(N)cc1	6.7	7.5
CC(C)(CC=O)C(N)=O	CC(C)(C=CO)C(N)=O	9.2	9.2
CC(C)(CC=O)C(N)=O	CC(C)(CC=O)C(=N)O	13.1	13.7
CC(C)(CC=O)C(N)=O	CC(C)(C=CO)C(=N)O	20.8	21.7
COC(CNC(C)=O)=NCCl	COC(CN=C(C)O)=NCCl	14.3	15.3
COC(CNC(C)=O)=NCCl	C=C(O)NCC(=NCCl)OC	25.1	26.0
C#CCCC(=O)OC(C)=O	C#CCCC(=O)OC(=C)O	17.6	17.9
C#CCCC(=O)OC(C)=O	C#CCC=C(O)OC(C)=O	16.6	16.4
C#CCCC(=O)OC(C)=O	C#CCC=C(O)OC(=C)O	42.9	43.3
Clc1c[nH]c(Cc2ccccc2)n1	ClC1=CNC(=Cc2ccccc2)N1	24.5	24.5
Clc1c[nH]c(Cc2ccccc2)n1	Clc1cnc(Cc2ccccc2)[nH]1	2.0	1.9
CC(=O)OCC=CCl	C=C(O)OCC=CCl	26.1	26.6
N#CCC(=O)NCCO	N#CCC(O)=NCCO	15.9	15.6
N#CCC(=O)NCCO	N#CC=C(O)NCCO	14.8	15.2
O=[N+]([O-])c1nc(Cl)c[nH]1	O=[N+]([O-])c1ncc(Cl)[nH]1	1.5	1.4